## Computed conformers (isolated molecules, atoms numbered as in the SMILES, hydrogens last, from a machine-learned potential, ±0.1 kcal/mol)

### O=C(CCC(=O)c1ccc(Cl)cc1)B(O)O

conformer	shape	energy above the lowest (kcal/mol)
1	O1-C2-C3-C4 -29°; C2-C3-C4-C5 -65°; C3-C4-C5-O6 1°; C4-C5-C7-C8 0°; O1-C2-B14-O15 -177°; hydrogen bond O16-H···O1 2.27 Å	0.00
2	O1-C2-C3-C4 -1°; C2-C3-C4-C5 179°; C3-C4-C5-O6 0°; C4-C5-C7-C8 -3°; O1-C2-B14-O15 179°; hydrogen bond O16-H···O1 2.27 Å	0.84
3	O1-C2-C3-C4 -68°; C2-C3-C4-C5 -76°; C3-C4-C5-O6 -1°; C4-C5-C7-C8 178°; O1-C2-B14-O15 -25°; hydrogen bond O16-H···O6 1.91 Å	1.10
4	O1-C2-C3-C4 111°; C2-C3-C4-C5 175°; C3-C4-C5-O6 -4°; C4-C5-C7-C8 -179°; O1-C2-B14-O15 -178°; hydrogen bond O16-H···O1 2.26 Å	2.12
5	O1-C2-C3-C4 82°; C2-C3-C4-C5 67°; C3-C4-C5-O6 92°; C4-C5-C7-C8 -14°; O1-C2-B14-O15 -3°; hydrogen bond O15-H···O1 2.30 Å	3.31

### O=C(CCC(=O)c1ccccc1)c1ccccc1

conformer	shape	energy above the lowest (kcal/mol)
1	O1-C2-C3-C4 -8°; C2-C3-C4-C5 -71°; C3-C4-C5-O6 -9°; C4-C5-C7-C8 -179°; O1-C2-C13-C14 -176°	0.00
2	O1-C2-C3-C4 -10°; C2-C3-C4-C5 -70°; C3-C4-C5-O6 -10°; C4-C5-C7-C8 5°; O1-C2-C13-C14 -174°	0.01
3	O1-C2-C3-C4 0°; C2-C3-C4-C5 -180°; C3-C4-C5-O6 0°; C4-C5-C7-C8 180°; O1-C2-C13-C14 0°	0.09
4	O1-C2-C3-C4 -37°; C2-C3-C4-C5 -69°; C3-C4-C5-O6 -1°; C4-C5-C7-C8 178°; O1-C2-C13-C14 155°	0.67
5	O1-C2-C3-C4 0°; C2-C3-C4-C5 -70°; C3-C4-C5-O6 -40°; C4-C5-C7-C8 -28°; O1-C2-C13-C14 176°	0.70

### O=C(CCC(=O)c1ccco1)Cc1ccccc1

conformer	shape	energy above the lowest (kcal/mol)
1	O1-C2-C3-C4 -30°; C2-C3-C4-C5 -65°; C3-C4-C5-O6 -2°; C4-C5-C7-C8 -177°; O1-C2-C12-C13 -122°	0.00
2	O1-C2-C3-C4 8°; C2-C3-C4-C5 67°; C3-C4-C5-O6 12°; C4-C5-C7-C8 -180°; O1-C2-C12-C13 -126°	0.47
3	O1-C2-C3-C4 10°; C2-C3-C4-C5 68°; C3-C4-C5-O6 10°; C4-C5-C7-C8 -179°; O1-C2-C12-C13 -110°	0.52
4	O1-C2-C3-C4 36°; C2-C3-C4-C5 64°; C3-C4-C5-O6 0°; C4-C5-C7-C8 178°; O1-C2-C12-C13 5°	0.70
5	O1-C2-C3-C4 -8°; C2-C3-C4-C5 -67°; C3-C4-C5-O6 -15°; C4-C5-C7-C8 -4°; O1-C2-C12-C13 127°	1.58

### O=C(CCC(=O)c1ccco1)OC(F)(F)F

conformer	shape	energy above the lowest (kcal/mol)
1	O1-C2-C3-C4 11°; C2-C3-C4-C5 68°; C3-C4-C5-O6 10°; C4-C5-C7-C8 -179°; O1-C2-O12-C13 1°	0.00
2	O1-C2-C3-C4 0°; C2-C3-C4-C5 -180°; C3-C4-C5-O6 0°; C4-C5-C7-C8 180°; O1-C2-O12-C13 0°	0.77
3	O1-C2-C3-C4 152°; C2-C3-C4-C5 -58°; C3-C4-C5-O6 1°; C4-C5-C7-C8 -180°; O1-C2-O12-C13 -4°	1.14
4	O1-C2-C3-C4 -18°; C2-C3-C4-C5 -67°; C3-C4-C5-O6 -8°; C4-C5-C7-C8 -2°; O1-C2-O12-C13 -1°	1.34
5	O1-C2-C3-C4 21°; C2-C3-C4-C5 67°; C3-C4-C5-O6 4°; C4-C5-C7-C8 2°; O1-C2-O12-C13 0°	1.34